**Acidities (computed, gas phase, 298.15 K, ±2 kJ/mol)**

CC(C)(C)COc1cc(C#Cc2ccccc2)c(Br)c(NN)c1Br:

| ion formed | atom | deprotonation enthalpy (kJ/mol) |
| --- | --- | --- |
| CC(C)(C)COc1cc(C#Cc2ccccc2)c(Br)c([N-]N)c1Br | N | 1480.1 |
| CC(C)(C)COc1cc(C#Cc2ccccc2)c(Br)c(N[NH-])c1Br | N | 1560.0 |

NCCC=Cc1cccc(C=O)c1:

| ion formed | atom | deprotonation enthalpy (kJ/mol) |
| --- | --- | --- |
| [NH-]CCC=Cc1cccc(C=O)c1 | N | 1609.7 |

CC(=O)Nc1cccc2ccc(C(C)(C)C)cc12:

| ion formed | atom | deprotonation enthalpy (kJ/mol) |
| --- | --- | --- |
| CC(=O)[N-]c1cccc2ccc(C(C)(C)C)cc12 | N | 1437.6 |
| [CH2-]C(=O)Nc1cccc2ccc(C(C)(C)C)cc12 | C | 1529.0 |

NCc1ncnn1B(O)OC=O:

| ion formed | atom | deprotonation enthalpy (kJ/mol) |
| --- | --- | --- |
| NCc1ncnn1B([O-])OC=O | O | 1368.4 |

NC1CCN(F)C(=O)C1:

| ion formed | atom | deprotonation enthalpy (kJ/mol) |
| --- | --- | --- |
| NC1[CH-]C(=O)N(F)CC1 | C | 1512.6 |
| [NH-]C1CCN(F)C(=O)C1 | N | 1590.6 |

O=C(O)Cc1cc[nH]c(=O)c1:

| ion formed | atom | deprotonation enthalpy (kJ/mol) |
| --- | --- | --- |
| O=C([O-])Cc1cc[nH]c(=O)c1 | O | 1400.1 |
| O=C(O)Cc1cc[n-]c(=O)c1 | N | 1416.4 |
| O=C(O)[CH-]c1cc[nH]c(=O)c1 | C | 1422.8 |